Calculated reaction energies (isolated molecules, 298.15 K, ±3 kJ/mol)

reaction: type | ΔH (kJ/mol) | Gibbs energy of reaction (kJ/mol) | log10 K
- CC(C)(C)CN=CCS(=O)(=O)CCl + Cl → CC(C)(C)CN=CCS(C)(=O)=O + ClCl: reverse of the chlorination of a saturated carbon | 96.5 | 93.0 | -16.3
- CC(C)(C)C + CN=CCS(C)(=O)=O → CC(C)(C)CN=CCS(C)(=O)=O + C: reverse of the exchange of groups with methane | -18.9 | -13.1 | 2.3
- CC(C)(CCl)CN=CCS(C)(=O)=O + Cl → CC(C)(C)CN=CCS(C)(=O)=O + ClCl: reverse of the chlorination of a saturated carbon | 122.8 | 119.8 | -21.0
- CC + CC(C)CN=CCS(C)(=O)=O → CC(C)(C)CN=CCS(C)(=O)=O + C: reverse of the exchange of groups with methane | -21.4 | -15.7 | 2.8
- CC(C)(Cl)CC=NCBr + Cl → CC(C)CC=NCBr + ClCl: reverse of the chlorination of a saturated carbon | 138.9 | 134.0 | -23.5
- CC + CCCC=NCBr → CC(C)CC=NCBr + C: reverse of the exchange of groups with methane | -19.3 | -14.2 | 2.5
- CC(C)CC=NCN + Br → CC(C)CC=NCBr + N: reverse of the exchange of bromine for amino | -6.7 | -8.2 | 1.4
- C=NCBr + CCC(C)C → CC(C)CC=NCBr + C: reverse of the exchange of groups with methane | -41.2 | -32.3 | 5.7
- CC(C)CCNCC(C)C → CC(C)CC=NCC(C)C + [H][H]: reverse of the hydrogenation of the C=N bond | 75.1 | 38.9 | -6.8
- CCC + CCC=NCC(C)C → CC(C)CC=NCC(C)C + C: reverse of the exchange of groups with methane | -19.9 | -11.2 | 2.0
- CC(C)C + CC=NCC(C)C → CC(C)CC=NCC(C)C + C: reverse of the exchange of groups with methane | -10.6 | -3.2 | 0.6
- CC(C)CN=CC(Cl)C(C)C + Cl → CC(C)CC=NCC(C)C + ClCl: reverse of the chlorination of a saturated carbon | 125.6 | 122.9 | -21.5
- CC(C)(Cl)CC=NCC(N)=O + Cl → CC(C)CC=NCC(N)=O + ClCl: reverse of the chlorination of a saturated carbon | 137.7 | 133.1 | -23.3
- CC(C)CCNCC(N)=O → CC(C)CC=NCC(N)=O + [H][H]: reverse of the hydrogenation of the C=N bond | 81.1 | 43.9 | -7.7
- CC(C)CC=NCC(=O)O + N → CC(C)CC=NCC(N)=O + O: reverse of the hydrolysis of the C(=O)-N bond | -14.8 | -16.0 | 2.8
- CC(CCl)CC=NCC(N)=O + Cl → CC(C)CC=NCC(N)=O + ClCl: reverse of the chlorination of a saturated carbon | 119.5 | 116.4 | -20.4
- CCN=CCC(C)C + CN → CC(C)CC=NCCN + C: reverse of the exchange of groups with methane | -21.8 | -12.1 | 2.1
- CC(C)CCNCCN → CC(C)CC=NCCN + [H][H]: reverse of the hydrogenation of the C=N bond | 77.1 | 39.4 | -6.9
- CC + CCCC=NCCN → CC(C)CC=NCCN + C: reverse of the exchange of groups with methane | -17.8 | -12.2 | 2.1
- CC(C)CC=NCC(N)Cl + Cl → CC(C)CC=NCCN + ClCl: reverse of the chlorination of a saturated carbon | 148.7 | 144.9 | -25.4
- CC(C)CC=NCCc1ccc(Cl)cc1 + Cl → CC(C)CC=NCCc1ccccc1 + ClCl: reverse of the chlorination of the aromatic ring | 116.5 | 114.7 | -20.1
- CC(C)CCNCCc1ccccc1 → CC(C)CC=NCCc1ccccc1 + [H][H]: reverse of the hydrogenation of the C=N bond | 74.1 | 36.4 | -6.4
- CC(C)CC=NC(Cl)Cc1ccccc1 + Cl → CC(C)CC=NCCc1ccccc1 + ClCl: reverse of the chlorination of a saturated carbon | 130.9 | 128.0 | -22.4
- CC(C)CC=NCCc1cccc(Cl)c1 + Cl → CC(C)CC=NCCc1ccccc1 + ClCl: reverse of the chlorination of the aromatic ring | 127.9 | 123.7 | -21.7
- CC(C)CC=NCO + Cl → CC(C)CC=NCCl + O: reverse of the exchange of chlorine for hydroxyl | -10.0 | -11.3 | 2.0
- CC(C)CCNCCl → CC(C)CC=NCCl + [H][H]: reverse of the hydrogenation of the C=N bond | 104.6 | 65.8 | -11.5
- CC(C)C + CC=NCCl → CC(C)CC=NCCl + C: reverse of the exchange of groups with methane | -10.4 | -3.9 | 0.7
- CC(C)CC=NC(Cl)Cl + Cl → CC(C)CC=NCCl + ClCl: reverse of the chlorination of a saturated carbon | 118.9 | 116.0 | -20.3
- C=NCF + CCC(C)C → CC(C)CC=NCF + C: reverse of the exchange of groups with methane | -36.3 | -29.6 | 5.2
- CC + CCCC=NCF → CC(C)CC=NCF + C: reverse of the exchange of groups with methane | -17.8 | -13.8 | 2.4
- CC(C)CCNCF → CC(C)CC=NCF + [H][H]: reverse of the hydrogenation of the C=N bond | 95.2 | 58.8 | -10.3
- CC(C)CC=NC(F)Cl + Cl → CC(C)CC=NCF + ClCl: reverse of the chlorination of a saturated carbon | 123.2 | 119.9 | -21.0
- CC + CCCC=NCN → CC(C)CC=NCN + C: reverse of the exchange of groups with methane | -18.1 | -13.4 | 2.3
- CC(C)C(Cl)C=NCN + Cl → CC(C)CC=NCN + ClCl: reverse of the chlorination of a saturated carbon | 125.4 | 122.6 | -21.5
- CC(C)CCNCN → CC(C)CC=NCN + [H][H]: reverse of the hydrogenation of the C=N bond | 79.1 | 41.5 | -7.3
- CC(C)CC=NC(N)Cl + Cl → CC(C)CC=NCN + ClCl: reverse of the chlorination of a saturated carbon | 143.1 | 140.0 | -24.5
- CC(C)C(Cl)C=NCO + Cl → CC(C)CC=NCO + ClCl: reverse of the chlorination of a saturated carbon | 123.2 | 121.3 | -21.2
- CC(C)CC=NC=O + [H][H] → CC(C)CC=NCO: reverse of the loss of hydrogen from the alcohol | -56.8 | -21.7 | 3.8
- CCC + CCC=NCO → CC(C)CC=NCO + C: reverse of the exchange of groups with methane | -19.7 | -11.7 | 2.0
- CC(CCl)CC=NCO + Cl → CC(C)CC=NCO + ClCl: reverse of the chlorination of a saturated carbon | 120.9 | 117.4 | -20.6
- CC(C)CCNCS → CC(C)CC=NCS + [H][H]: reverse of the hydrogenation of the C=N bond | 87.4 | 50.7 | -8.9
- CC(C)CC=NC(S)Cl + Cl → CC(C)CC=NCS + ClCl: reverse of the chlorination of a saturated carbon | 123.2 | 118.9 | -20.8
- CCC + CCC=NCS → CC(C)CC=NCS + C: reverse of the exchange of groups with methane | -18.7 | -10.5 | 1.8
- CC(C)C(Cl)C=NCS + Cl → CC(C)CC=NCS + ClCl: reverse of the chlorination of a saturated carbon | 124.5 | 121.7 | -21.3
- CC(CCl)CC=NCc1ccccc1 + Cl → CC(C)CC=NCc1ccccc1 + ClCl: reverse of the chlorination of a saturated carbon | 117.8 | 114.4 | -20.0
- CC(C)CC=NCc1ccccc1[N+](=O)[O-] + O → CC(C)CC=NCc1ccccc1 + O[N+](=O)[O-]: reverse of the nitration of the aromatic ring with nitric acid | 121.9 | 113.0 | -19.8
- CC(C)CC=NCc1cccc(Cl)c1 + Cl → CC(C)CC=NCc1ccccc1 + ClCl: reverse of the chlorination of the aromatic ring | 124.5 | 121.4 | -21.3
- CC + CCCC=NCc1ccccc1 → CC(C)CC=NCc1ccccc1 + C: reverse of the exchange of groups with methane | -19.3 | -14.0 | 2.5